Calculated binding of pairs of molecules (isolated molecules, best geometry found, against the relaxed molecules far apart, ±0.4 kJ/mol)

pair	energy gained on contact (kJ/mol)	closest contact
OCCCl with C=C	13	H···C 2.45 Å
CC(C)F with CN	16	F···H 2.23 Å
CCNC(N)=O with CN(C)C	37	H···N 1.97 Å